**Effects of one substituent (calculated, gas phase, 298.15 K, ±3 kJ/mol)**

**Bond dissociation enthalpy**

substituent: molecule; product; bond dissociation enthalpy (kJ/mol)
ethyl: CCc1cccc(P(C)C)c1; CCc1[c]c(P(C)C)ccc1 + [H]; 465
methoxy: COc1cccc(P(C)C)c1; COc1[c]c(P(C)C)ccc1 + [H]; 465
methyl: Cc1cccc(P(C)C)c1; Cc1[c]c(P(C)C)ccc1 + [H]; 465
H: CP(C)c1ccccc1 (dimethylphosphinobenzene); CP(C)c1[c]cccc1 + [H]; 466
allyl: C=CCc1cccc(P(C)C)c1; C=CCc1[c]c(P(C)C)ccc1 + [H]; 466
methylsulfinyl: CP(C)c1cccc(S(C)=O)c1; CP(C)c1[c]c(S(C)=O)ccc1 + [H]; 467
formyl: CP(C)c1cccc(C=O)c1; CP(C)c1[c]c(C=O)ccc1 + [H]; 469

**Proton affinity**

substituent: molecule; product; proton affinity (kJ/mol)
cyano: N#Cc1cccc(C(=O)NCc2ccccc2)c1; N#Cc1cccc(C(=[OH+])NCc2ccccc2)c1; 894
fluoro: O=C(NCc1ccccc1)c1cccc(F)c1; [OH+]=C(NCc1ccccc1)c1cccc(F)c1; 911
formyl: O=Cc1cccc(C(=O)NCc2ccccc2)c1; O=Cc1cccc(C(=[OH+])NCc2ccccc2)c1; 913
hydroxy: O=C(NCc1ccccc1)c1cccc(O)c1; Oc1cccc(C(=[OH+])NCc2ccccc2)c1; 922
H: O=C(NCc1ccccc1)c1ccccc1; [OH+]=C(NCc1ccccc1)c1ccccc1; 924
ethyl: CCc1cccc(C(=O)NCc2ccccc2)c1; CCc1cccc(C(=[OH+])NCc2ccccc2)c1; 929
hydroxymethyl: O=C(NCc1ccccc1)c1cccc(CO)c1; OCc1cccc(C(=[OH+])NCc2ccccc2)c1; 935
aminomethyl: NCc1cccc(C(=O)NCc2ccccc2)c1; NCc1cccc(C(=[OH+])NCc2ccccc2)c1; 936

chloro: O=C(O)c1cccc(S(=O)(=O)NCCl)c1; O=C(O)c1cccc(S(=O)(=[OH+])NCCl)c1; 794
nitro: O=C(O)c1cccc(S(=O)(=O)NC[N+](=O)[O-])c1; O=C(O)c1cccc(S(=O)(=[OH+])NC[N+](=O)[O-])c1; 802
ethyl: CCCNS(=O)(=O)c1cccc(C(=O)O)c1; CCCNS(=O)(=[OH+])c1cccc(C(=O)O)c1; 828
cyclopropyl: O=C(O)c1cccc(S(=O)(=O)NCC2CC2)c1; O=C(O)c1cccc(S(=O)(=[OH+])NCC2CC2)c1; 829
isopropyl: CC(C)CNS(=O)(=O)c1cccc(C(=O)O)c1; CC(C)CNS(=O)(=[OH+])c1cccc(C(=O)O)c1; 829
tert-butyl: CC(C)(C)CNS(=O)(=O)c1cccc(C(=O)O)c1; CC(C)(C)CNS(=O)(=[OH+])c1cccc(C(=O)O)c1; 832
methylthio: CSCNS(=O)(=O)c1cccc(C(=O)O)c1; CSCNS(=O)(=[OH+])c1cccc(C(=O)O)c1; 834
methylsulfonyl: CS(=O)(=O)CNS(=O)(=O)c1cccc(C(=O)O)c1; CS(=O)(=O)CNS(=O)(=[OH+])c1cccc(C(=O)O)c1; 845